Effects of one substituent, computed (isolated molecules, 298.15 K, ±0.02 eV):

Bond dissociation enthalpy:

substituent,molecule,product,bond dissociation enthalpy (eV)
H,CC#CCCCN,[CH2]CC#CC + [CH2]N,3.605
propargyl,C#CCC(CN)CC#CC,C#CC[CH]CC#CC + [CH2]N,3.651
isopropyl,CC#CCC(CN)C(C)C,CC#CC[CH]C(C)C + [CH2]N,3.510
bromo,CC#CCC(Br)CN,CC#CC[CH]Br + [CH2]N,3.654
cyclopropyl,CC#CCC(CN)C1CC1,CC#CC[CH]C1CC1 + [CH2]N,3.511

substituent,molecule,product,bond dissociation enthalpy (eV)
2-furyl,S=C(CCl)OCc1ccco1,S=[C]OCc1ccco1 + [CH2]Cl,3.636
methoxymethyl,COCCOC(=S)CCl,COCCO[C]=S + [CH2]Cl,3.683
methoxycarbonyl,COC(=O)COC(=S)CCl,COC(=O)CO[C]=S + [CH2]Cl,3.742
vinyl,C=CCOC(=S)CCl,C=CCO[C]=S + [CH2]Cl,3.668
H,COC(=S)CCl,CO[C]=S + [CH2]Cl,3.679

Deprotonation enthalpy:

substituent,molecule,product,deprotonation enthalpy (eV)
nitro,CCCCC[N+](=O)[O-],CCCC[CH-][N+](=O)[O-],15.431
acetyl,CCCCCC(C)=O,CCCC[CH-]C(C)=O,15.854
carboxy,CCCCCC(=O)O,CCCC[CH-]C(=O)O,15.929
methoxycarbonyl,CCCCCC(=O)OC,CCCC[CH-]C(=O)OC,16.075
methylsulfonyl,CCCCCS(C)(=O)=O,CCCC[CH-]S(C)(=O)=O,15.988